**Conformers, calculated (isolated molecules, atoms numbered as in the SMILES, hydrogens last, machine-learned potential, ±0.004 eV)**

COC(=O)c1cnnn1[C@](O)(c1nnno1)C(C)C

conformer: shape | relative energy (eV)
1: C1-O2-C3-O4 0°; O2-C3-C5-C6 -2°; N8-N9-C10-O11 -127°; N9-C10-O11-H24 -69°; N9-C10-C12-N13 -33°; hydrogen bond O11-H···O4 1.84 Å | 0.000
2: C1-O2-C3-O4 0°; O2-C3-C5-C6 -10°; N8-N9-C10-O11 -124°; N9-C10-O11-H24 -65°; N9-C10-C12-N13 -11°; hydrogen bond O11-H···O4 1.80 Å | 0.035
3: C1-O2-C3-O4 -1°; O2-C3-C5-C6 -12°; N8-N9-C10-O11 -115°; N9-C10-O11-H24 -71°; N9-C10-C12-N13 160°; hydrogen bond O11-H···O4 1.91 Å | 0.046
4: C1-O2-C3-O4 1°; O2-C3-C5-C6 4°; N8-N9-C10-O11 133°; N9-C10-O11-H24 66°; N9-C10-C12-N13 -110°; hydrogen bond O11-H···O4 1.81 Å | 0.079
5: C1-O2-C3-O4 0°; O2-C3-C5-C6 4°; N8-N9-C10-O11 144°; N9-C10-O11-H24 56°; N9-C10-C12-N13 -127°; hydrogen bond O11-H···O4 1.73 Å | 0.142

C1CC[C@]23NCCC[C@H]2COC[C@@H]3C1

conformer: shape; relative energy (eV)
1: differs in other angles; 0.000
2: differs in other angles; 0.138
3: differs in other angles; 0.182
4: differs in other angles; 0.289
5: differs in other angles; 0.333

C1CC[C@]23NCCC[C@@H]2COC[C@H]3C1

1: differs in other angles; 0.000
2: differs in other angles; 0.154
3: differs in other angles; 0.269
4: differs in other angles; 0.310

C1CC[C@]23NCCC[C@@H]2COC[C@@H]3C1

1: differs in other angles; 0.000
2: differs in other angles; 0.052

C1CC[C@@]23NCCC[C@@H]2COC[C@@H]3C1

1: differs in other angles; 0.000
2: differs in other angles; 0.019
3: differs in other angles; 0.138

CN(C)[C@H](C=O)/C=C/c1ccc(C#N)cc1

conformer: shape | relative energy (eV)
1: C1-N2-C4-C5 -63°; N2-C4-C5-O6 136°; N2-C4-C7-C8 -135°; C7-C8-C9-C10 -168° | 0.000
2: C1-N2-C4-C5 -163°; N2-C4-C5-O6 -135°; N2-C4-C7-C8 -99°; C7-C8-C9-C10 -165° | 0.012
3: C1-N2-C4-C5 -62°; N2-C4-C5-O6 -13°; N2-C4-C7-C8 -136°; C7-C8-C9-C10 -166° | 0.058
4: C1-N2-C4-C5 56°; N2-C4-C5-O6 9°; N2-C4-C7-C8 -16°; C7-C8-C9-C10 9° | 0.100